Ladder of single atoms of Be and O, Be9O8, calculated:

Start (Å):
Be (0.08, -0.07, 0.07); Be (0.02, 1.48, 0.01); Be (0.10, 2.80, 0.02); Be (0.07, 4.34, -0.05); Be (-0.00, 5.67, -0.11); Be (0.04, 6.98, 0.02); Be (-0.12, 8.32, 0.02); O (2.91, 0.08, 0.07); O (3.01, 1.38, 0.13); O (2.90, 2.82, 0.00); O (2.92, 4.25, 0.00); O (2.95, 5.58, 0.01); O (2.89, 7.00, -0.07); O (3.03, 8.61, -0.01); Be (1.48, 1.61, -0.06); O (1.47, 4.37, 0.01); Be (1.54, 7.23, 0.02)

Relaxed: Be9O8
Energy released: 1454 kcal/mol, ±2%

Relaxed positions (Å):
Be 0.62 -0.33 0.29
Be -0.78 1.18 0.40
Be 2.10 3.68 -0.07
Be -0.44 3.22 0.27
Be 1.08 5.69 -0.02
Be 0.10 7.65 0.09
Be -0.08 9.62 0.07
O 1.88 -0.38 -0.67
O 2.08 -0.32 0.90
O 2.63 2.35 -0.06
O 2.55 5.19 -0.24
O 3.79 5.91 -0.37
O 3.50 7.29 -0.35
O 1.15 8.86 -0.07
Be 2.49 0.94 0.01
O 0.56 4.23 0.10
Be 2.08 7.69 -0.17

Heated to 2200 K, 1.5 ps at each temperature: Be8O8 and Be

Spider of single atoms of Al and O, Al18O20:

Start (Å):
O 1.86 0.03 -0.03
O -0.51 1.69 -0.09
Al -1.37 0.70 0.15
O -1.45 -0.68 0.15
Al -0.61 -1.64 0.07
O 1.07 -1.40 -0.10
Al 3.15 1.16 0.76
O 4.49 1.93 1.32
Al 5.51 2.27 0.09
O 6.43 2.78 -1.12
Al 1.21 3.19 0.82
O 1.86 4.55 1.31
Al 2.29 5.60 -0.03
O 2.72 6.48 -1.15
Al -1.32 3.02 0.95
O -1.91 4.48 1.41
Al -2.28 5.36 0.16
O -2.61 6.51 -1.19
Al -3.10 1.35 0.77
O -4.48 1.81 1.47
Al -5.45 2.27 0.08
O -6.56 2.61 -1.13
Al -3.07 -1.25 0.77
O -4.55 -1.85 1.43
Al -5.64 -2.31 0.06
O -6.49 -2.79 -1.23
Al -1.26 -3.23 0.84
O -1.84 -4.48 1.36
Al -2.24 -5.55 0.16
O -2.76 -6.50 -1.10
Al 1.28 -3.11 0.82
O 1.94 -4.49 1.43
Al 2.19 -5.55 0.15
O 2.79 -6.59 -1.21
Al 3.15 -1.12 0.75
O 4.49 -1.69 1.46
Al 5.49 -2.18 0.11
O 6.60 -2.57 -1.13

Relaxed: Al16O18 and Al2O2
Energy released: 1435 kcal/mol, ±2%

Relaxed positions (Å):
O 2.54 -0.31 -2.14
O -0.98 1.72 0.86
Al -2.19 0.48 0.12
O -1.20 -0.27 -1.06
Al -0.86 -1.93 -0.91
O 0.89 -2.38 -0.81
Al 2.63 1.26 -1.50
O 2.66 2.81 -2.37
Al 3.72 3.34 -1.14
O 3.91 1.82 -0.39
Al 0.65 1.87 0.13
O 1.08 3.50 0.89
Al 2.31 4.81 0.84
O 3.57 4.79 -0.23
Al -2.10 2.60 1.98
O -1.24 3.94 2.65
Al 0.23 4.48 2.11
O 1.45 5.67 2.04
Al -4.38 1.66 1.32
O -5.65 2.71 0.87
Al -7.01 3.52 0.41
O -8.30 4.35 -0.06
Al -4.07 -0.69 1.92
O -4.92 -2.17 1.65
Al -4.00 -3.50 1.23
O -3.53 -4.56 -0.01
Al -1.40 -1.91 1.91
O -2.39 -3.40 1.90
Al -1.85 -4.16 0.24
O -0.26 -4.72 0.46
Al 0.72 -3.35 0.83
O 2.31 -3.59 1.40
Al 3.70 -3.75 0.52
O 5.25 -4.33 0.23
Al 2.39 -1.81 -1.46
O 3.66 -2.86 -1.02
Al 5.44 -3.57 -1.34
O 6.25 -3.32 -2.70

Heated to 2200 K, 1.5 ps at each temperature: Al18O20

Spring of single atoms of Ca and F, Ca10F14:

Start (Å):
Ca (2.47, 1.93, 0.37); F (0.87, 2.83, 0.88); Ca (-1.23, 2.80, 1.22); F (-2.61, 1.55, 1.70); Ca (-2.93, -0.31, 2.05); F (-2.20, -2.14, 2.47); F (-0.59, -3.11, 2.89); Ca (1.31, -2.67, 3.34); F (2.66, -1.31, 3.70); F (3.00, 0.48, 4.15); F (2.00, 2.27, 4.56); F (0.31, 3.10, 5.04); Ca (-1.55, 2.66, 5.34); Ca (-2.87, 1.27, 5.67); Ca (-2.91, -0.75, 6.22); F (-1.90, -2.53, 6.63); F (-0.05, -3.19, 6.98); F (1.90, -2.42, 7.38); F (2.93, -0.93, 7.97); Ca (2.83, 1.12, 8.32); F (1.67, 2.63, 8.79); F (-0.27, 3.07, 9.13); Ca (-1.92, 2.33, 9.38); Ca (-3.02, 0.72, 9.96)

Relaxed: Ca10F14
Energy released: 58.5 eV, ±2%

Stick-man of single atoms of C and N, C10N10:

Start (Å):
N (1.48, 0.04, 0.05); C (0.69, 1.27, 0.02); N (-0.66, 1.25, -0.14); C (-1.47, -0.04, -0.05); N (-0.64, -1.34, 0.07); C (0.62, -1.26, -0.02); N (-0.01, -2.98, -0.08); C (-0.02, -4.34, 0.01); N (0.01, -5.75, -0.09); C (-3.40, -0.35, -0.04); N (-2.28, -1.16, -0.10); C (1.00, -2.38, 0.03); N (2.25, -1.93, 0.01); C (3.44, -1.40, 0.02); N (-2.37, -9.53, -0.01); C (-1.73, -8.41, 0.03); N (-0.99, -7.34, -0.03); C (0.98, -7.38, 0.08); N (1.70, -8.51, 0.06); C (2.39, -9.60, 0.03)

Relaxed: C7N7 and C3N3
Energy released: 30.3 eV, ±2%